## Heats of reaction (computed, gas phase, 298.15 K, ±0.03 eV)

reaction	type	heat of reaction (eV)	Gibbs energy of reaction (eV)
CCC1CC1C(N)=O + ClCl (chlorine) = NC(=O)C1CC1CCCl + Cl (hydrogen chloride)	chlorination of a saturated carbon	-1.245	-1.210
CCC1CC1C(N)=O + [H][H] (hydrogen) = CCCCCC(N)=O	opening of the three-membered ring with hydrogen	-1.378	-1.044
CCC1CC1C(N)=O + [H][H] (hydrogen) = CCC(C)CC(N)=O	opening of the three-membered ring with hydrogen	-1.425	-1.079
CCC1CC1C(N)=O + ClCl (chlorine) = CCC1(Cl)CC1C(N)=O + Cl (hydrogen chloride)	chlorination of a saturated carbon	-1.277	-1.222
Oc1ccnc(Cl)c1 + ClCl (chlorine) = Oc1ccnc(Cl)c1Cl + Cl (hydrogen chloride)	chlorination of the aromatic ring	-1.217	-1.186
Oc1ccnc(Cl)c1 + ClCl (chlorine) = Oc1cc(Cl)ncc1Cl + Cl (hydrogen chloride)	chlorination of the aromatic ring	-1.258	-1.231
Oc1ccnc(Cl)c1 + O[N+](=O)[O-] (nitric acid) = O=[N+]([O-])c1c(O)ccnc1Cl + O (water)	nitration of the aromatic ring with nitric acid	-1.042	-0.960
Oc1ccnc(Cl)c1 + O[N+](=O)[O-] (nitric acid) = O=[N+]([O-])c1cc(O)cc(Cl)n1 + O (water)	nitration of the aromatic ring with nitric acid	-1.171	-1.113
CN(C)COCN + ClCl (chlorine) = CN(C)C(Cl)OCN + Cl (hydrogen chloride)	chlorination of a saturated carbon	-1.607	-1.617
CN(C)COCN + ClCl (chlorine) = CN(CCl)COCN + Cl (hydrogen chloride)	chlorination of a saturated carbon	-1.381	-1.397
C=CCCP(C)(C)=O + C (methane) = C=C (ethylene) + CCCP(C)(C)=O	exchange of groups with methane	0.216	0.181
C=CCCP(C)(C)=O + [H][H] (hydrogen) = CCCCP(C)(C)=O	hydrogenation of the C=C bond	-1.314	-0.938
C=CCCP(C)(C)=O + C=CC=C (1,3-butadiene) = CP(C)(=O)CCC1CC=CCC1	Diels-Alder reaction with 1,3-butadiene	-1.723	-1.060
C=CCCP(C)(C)=O + ClCl (chlorine) = C=CC(Cl)CP(C)(C)=O + Cl (hydrogen chloride)	chlorination of a saturated carbon	-1.306	-1.254
CC=NC + ClCl (chlorine) = CN=CCCl + Cl (hydrogen chloride)	chlorination of a saturated carbon	-1.140	-1.131
CC=NC + ClCl (chlorine) = CC=NCCl + Cl (hydrogen chloride)	chlorination of a saturated carbon	-1.215	-1.208
CC=NC + C (methane) = C=NC + CC (ethane)	exchange of groups with methane	0.366	0.343
CC=NC + [H][H] (hydrogen) = CCNC	hydrogenation of the C=N bond	-0.822	-0.443
CC(=O)CC(C)C(C)C + NO (hydroxylamine) = CC(CC(C)C(C)C)=NO + O (water)	oxime formation	-0.478	-0.402
CC(=O)CC(C)C(C)C + C (methane) = CCC(C)=O (2-butanone) + CCC(C)C	exchange of groups with methane	0.126	0.007
CC(=O)CC(C)C(C)C + ClCl (chlorine) = CC(=O)C(Cl)C(C)C(C)C + Cl (hydrogen chloride)	chlorination of a saturated carbon	-1.241	-1.183
CC(=O)CC(C)C(C)C + C#N (hydrogen cyanide) = CC(C)C(C)CC(C)(O)C#N	addition of hydrogen cyanide to the carbonyl group	-0.364	0.169